Bonds broken and formed (calculated, isolated molecules, 298.15 K, bond dissociation enthalpies in kJ/mol, ±2 kJ/mol)

CNc1cc(N)on1 + chlorine, ClCl → CNc1noc(N)c1Cl + hydrogen chloride, Cl
Broken: C-H in CNc1cc(N)on1 508.2, Cl-Cl in chlorine, ClCl 242.0
Formed: C-Cl in CNc1noc(N)c1Cl 431.4, H-Cl in hydrogen chloride, Cl 431.1
ΔH = 750.2 - 862.5 = -112.3 kJ/mol